**Computed conformers (isolated molecules, atoms numbered as in the SMILES, hydrogens last, machine-learned potential, ±0.1 kcal/mol)**

C=C[C@H](OC)S/C=C\C(F)(F)F

| conformer | shape | energy above the lowest (kcal/mol) |
| --- | --- | --- |
| 1 | C1-C2-C3-O4 4°; C2-C3-O4-C5 168°; C2-C3-S6-C7 64°; C3-S6-C7-C8 -179°; C7-C8-C9-F10 121° | 0.00 |
| 2 | C1-C2-C3-O4 -126°; C2-C3-O4-C5 169°; C2-C3-S6-C7 71°; C3-S6-C7-C8 -173°; C7-C8-C9-F10 -4° | 1.77 |
| 3 | C1-C2-C3-O4 -110°; C2-C3-O4-C5 -54°; C2-C3-S6-C7 -179°; C3-S6-C7-C8 177°; C7-C8-C9-F10 4° | 2.75 |
| 4 | C1-C2-C3-O4 -15°; C2-C3-O4-C5 -72°; C2-C3-S6-C7 -174°; C3-S6-C7-C8 179°; C7-C8-C9-F10 -123° | 2.82 |
| 5 | C1-C2-C3-O4 -125°; C2-C3-O4-C5 73°; C2-C3-S6-C7 179°; C3-S6-C7-C8 173°; C7-C8-C9-F10 4° | 3.08 |

C=C[C@H](OC)S/C=C/C(N)=O

| conformer | shape | energy above the lowest (kcal/mol) |
| --- | --- | --- |
| 1 | C1-C2-C3-O4 5°; C2-C3-O4-C5 169°; C2-C3-S6-C7 63°; C3-S6-C7-C8 180°; C7-C8-C9-N10 -179° | 0.00 |
| 2 | C1-C2-C3-O4 8°; C2-C3-O4-C5 173°; C2-C3-S6-C7 -146°; C3-S6-C7-C8 -174°; C7-C8-C9-N10 178° | 0.86 |
| 3 | C1-C2-C3-O4 -132°; C2-C3-O4-C5 164°; C2-C3-S6-C7 -75°; C3-S6-C7-C8 175°; C7-C8-C9-N10 179° | 2.00 |
| 4 | C1-C2-C3-O4 14°; C2-C3-O4-C5 83°; C2-C3-S6-C7 -168°; C3-S6-C7-C8 176°; C7-C8-C9-N10 -180° | 2.46 |
| 5 | C1-C2-C3-O4 -14°; C2-C3-O4-C5 -73°; C2-C3-S6-C7 -172°; C3-S6-C7-C8 -180°; C7-C8-C9-N10 -180° | 2.60 |

C=C[C@H](OC)S/C=C\C(N)=O

| conformer | shape | energy above the lowest (kcal/mol) |
| --- | --- | --- |
| 1 | C1-C2-C3-O4 3°; C2-C3-O4-C5 168°; C2-C3-S6-C7 64°; C3-S6-C7-C8 178°; C7-C8-C9-N10 -180° | 0.00 |
| 2 | C1-C2-C3-O4 -126°; C2-C3-O4-C5 169°; C2-C3-S6-C7 71°; C3-S6-C7-C8 -176°; C7-C8-C9-N10 178° | 1.77 |
| 3 | C1-C2-C3-O4 1°; C2-C3-O4-C5 167°; C2-C3-S6-C7 62°; C3-S6-C7-C8 -168°; C7-C8-C9-N10 18° | 2.12 |
| 4 | C1-C2-C3-O4 -126°; C2-C3-O4-C5 168°; C2-C3-S6-C7 67°; C3-S6-C7-C8 -161°; C7-C8-C9-N10 16° | 3.32 |
| 5 | C1-C2-C3-O4 140°; C2-C3-O4-C5 165°; C2-C3-S6-C7 64°; C3-S6-C7-C8 -168°; C7-C8-C9-N10 16° | 3.50 |

C=C[C@H](OC)S/C=C/C1CC1

| conformer | shape | energy above the lowest (kcal/mol) |
| --- | --- | --- |
| 1 | C1-C2-C3-O4 3°; C2-C3-O4-C5 167°; C2-C3-S6-C7 59°; C3-S6-C7-C8 -145°; C7-C8-C9-C10 144° | 0.00 |
| 2 | C1-C2-C3-O4 3°; C2-C3-O4-C5 168°; C2-C3-S6-C7 59°; C3-S6-C7-C8 -151°; C7-C8-C9-C10 143° | 0.03 |
| 3 | C1-C2-C3-O4 6°; C2-C3-O4-C5 170°; C2-C3-S6-C7 65°; C3-S6-C7-C8 157°; C7-C8-C9-C10 -16° | 0.86 |
| 4 | C1-C2-C3-O4 -124°; C2-C3-O4-C5 168°; C2-C3-S6-C7 65°; C3-S6-C7-C8 -145°; C7-C8-C9-C10 -96° | 2.13 |
| 5 | C1-C2-C3-O4 -133°; C2-C3-O4-C5 166°; C2-C3-S6-C7 -72°; C3-S6-C7-C8 -137°; C7-C8-C9-C10 -25° | 3.15 |

C=C[C@H](OC)S/C=C/CF

| conformer | shape | energy above the lowest (kcal/mol) |
| --- | --- | --- |
| 1 | C1-C2-C3-O4 5°; C2-C3-O4-C5 169°; C2-C3-S6-C7 65°; C3-S6-C7-C8 163°; C7-C8-C9-F10 120° | 0.00 |
| 2 | C1-C2-C3-O4 3°; C2-C3-O4-C5 167°; C2-C3-S6-C7 62°; C3-S6-C7-C8 -170°; C7-C8-C9-F10 115° | 0.12 |
| 3 | C1-C2-C3-O4 -125°; C2-C3-O4-C5 168°; C2-C3-S6-C7 67°; C3-S6-C7-C8 -162°; C7-C8-C9-F10 112° | 1.59 |
| 4 | C1-C2-C3-O4 -14°; C2-C3-O4-C5 -72°; C2-C3-S6-C7 -174°; C3-S6-C7-C8 176°; C7-C8-C9-F10 -116° | 2.70 |
| 5 | C1-C2-C3-O4 -110°; C2-C3-O4-C5 -54°; C2-C3-S6-C7 -179°; C3-S6-C7-C8 171°; C7-C8-C9-F10 -115° | 2.72 |

C=C[C@H](OC)S/C=C\CF

| conformer | shape | energy above the lowest (kcal/mol) |
| --- | --- | --- |
| 1 | C1-C2-C3-O4 5°; C2-C3-O4-C5 171°; C2-C3-S6-C7 66°; C3-S6-C7-C8 154°; C7-C8-C9-F10 -137° | 0.00 |
| 2 | C1-C2-C3-O4 -124°; C2-C3-O4-C5 170°; C2-C3-S6-C7 73°; C3-S6-C7-C8 167°; C7-C8-C9-F10 -134° | 2.05 |
| 3 | C1-C2-C3-O4 -125°; C2-C3-O4-C5 169°; C2-C3-S6-C7 68°; C3-S6-C7-C8 -172°; C7-C8-C9-F10 -132° | 2.11 |
| 4 | C1-C2-C3-O4 -132°; C2-C3-O4-C5 165°; C2-C3-S6-C7 -71°; C3-S6-C7-C8 -147°; C7-C8-C9-F10 138° | 2.35 |
| 5 | C1-C2-C3-O4 -109°; C2-C3-O4-C5 -53°; C2-C3-S6-C7 -177°; C3-S6-C7-C8 156°; C7-C8-C9-F10 -139° | 2.66 |